## Calculated bond dissociation enthalpies (gas phase, 298.15 K, some bonds left out, ±2 kJ/mol)

### C=C(OC(C)=O)C1CC1

bond	radicals formed	bond dissociation enthalpy (kJ/mol)
C-O	C=[C]C1CC1 + CC([O])=O	403.0
C-O	C=C([O])C1CC1 + C[C]=O	292.8
C-C	C=C(O[C]=O)C1CC1 + [CH3]	388.3
C-C	C=[C]OC(C)=O + [CH]1CC1	468.3
C-H	[CH]=C(OC(C)=O)C1CC1 + [H]	479.0
C-H	[CH2]C(=O)OC(=C)C1CC1 + [H]	412.5
C-H	C=C(OC(C)=O)[C]1CC1 + [H]	403.7
C-H	C=C(OC(C)=O)C1[CH]C1 + [H]	455.8

### CSc1nc(Cl)co1

bond	radicals formed	bond dissociation enthalpy (kJ/mol)
C-S	[CH3] + [S]c1nc(Cl)co1	287.2
C-S	C[S] + Clc1co[c]n1	396.9
C-Cl	CSc1n[c]co1 + [Cl]	419.4
C-H	[CH2]Sc1nc(Cl)co1 + [H]	403.0
C-H	CSc1nc(Cl)[c]o1 + [H]	516.2

### CC#CCSCCOC

bond	radicals formed	bond dissociation enthalpy (kJ/mol)
C-C	[CH3] + [C]#CCSCCOC	523.6
C-C	[C]#CC + [CH2]SCCOC	485.8
C-S	[CH2]C#CC + COCC[S]	257.5
C-S	CC#CC[S] + [CH2]COC	317.4
C-C	[CH2]SCC#CC + [CH2]OC	334.7
C-O	[CH2]CSCC#CC + C[O]	354.2
C-O	CC#CCSCC[O] + [CH3]	351.2
C-H	[CH2]C#CCSCCOC + [H]	378.5
C-H	CC#C[CH]SCCOC + [H]	350.9
C-H	CC#CCS[CH]COC + [H]	390.5
C-H	CC#CCSC[CH]OC + [H]	395.4
C-H	[CH2]OCCSCC#CC + [H]	402.6

### CC(N)(O)Br

bond	radicals formed	bond dissociation enthalpy (kJ/mol)
C-C	[CH3] + N[C](O)Br	361.3
C-N	C[C](O)Br + [NH2]	376.0
C-O	C[C](N)Br + [OH]	406.7
C-Br	C[C](N)O + [Br]	292.7